Conformers (computed, gas phase, atoms numbered as in the SMILES, hydrogens last, ±0.1 kcal/mol)

COC(C[SiH3])(OC)[S@](C)=O:

conformer	shape	energy above the lowest (kcal/mol)
1	C1-O2-C3-C4 59°; O2-C3-C4-Si5 165°; O2-C3-O6-C7 -56°; O2-C3-S8-C9 -65°	0.00
2	C1-O2-C3-C4 -70°; O2-C3-C4-Si5 -40°; O2-C3-O6-C7 -171°; O2-C3-S8-C9 -72°	1.35
3	C1-O2-C3-C4 67°; O2-C3-C4-Si5 149°; O2-C3-O6-C7 170°; O2-C3-S8-C9 -56°	2.96
4	C1-O2-C3-C4 -56°; O2-C3-C4-Si5 -171°; O2-C3-O6-C7 56°; O2-C3-S8-C9 -34°	3.26
5	C1-O2-C3-C4 -50°; O2-C3-C4-Si5 -57°; O2-C3-O6-C7 7°; O2-C3-S8-C9 45°	3.33

CP(C)n1cc(OCc2ccc3ccccc3c2)cn1:

conformer	shape	energy above the lowest (kcal/mol)
1	C1-P2-N4-C5 -128°; C5-C6-O7-C8 5°; C6-O7-C8-C9 -71°; O7-C8-C9-C10 -39°	0.00
2	C1-P2-N4-C5 135°; C5-C6-O7-C8 -5°; C6-O7-C8-C9 72°; O7-C8-C9-C10 -161°	0.19
3	C1-P2-N4-C5 -129°; C5-C6-O7-C8 3°; C6-O7-C8-C9 178°; O7-C8-C9-C10 -52°	0.65
4	C1-P2-N4-C5 128°; C5-C6-O7-C8 0°; C6-O7-C8-C9 -179°; O7-C8-C9-C10 179°	0.70
5	C1-P2-N4-C5 -131°; C5-C6-O7-C8 -171°; C6-O7-C8-C9 -74°; O7-C8-C9-C10 -36°	0.99

CO[C@H]1C[C@H]2OC[C@]21C(C)=O:

conformer	shape	energy above the lowest (kcal/mol)
1	C1-O2-C3-C4 -177°; C7-C8-C9-C10 -37°	0.00
2	C1-O2-C3-C4 -177°; C7-C8-C9-C10 -63°	0.27
3	C1-O2-C3-C4 77°; C7-C8-C9-C10 -31°	0.76
4	C1-O2-C3-C4 75°; C7-C8-C9-C10 68°	1.47
5	C1-O2-C3-C4 74°; C7-C8-C9-C10 32°	1.81

CC[C@H](CO)P(C)C:

conformer	shape	energy above the lowest (kcal/mol)
1	C1-C2-C3-C4 -54°; C2-C3-C4-O5 -54°; C3-C4-O5-H17 -54°; C2-C3-P6-C7 -157°	0.00
2	C1-C2-C3-C4 58°; C2-C3-C4-O5 54°; C3-C4-O5-H17 179°; C2-C3-P6-C7 -165°	1.53
3	C1-C2-C3-C4 58°; C2-C3-C4-O5 53°; C3-C4-O5-H17 63°; C2-C3-P6-C7 -166°	1.63
4	C1-C2-C3-C4 -168°; C2-C3-C4-O5 170°; C3-C4-O5-H17 55°; C2-C3-P6-C7 26°	1.85
5	C1-C2-C3-C4 -134°; C2-C3-C4-O5 65°; C3-C4-O5-H17 -174°; C2-C3-P6-C7 -62°	2.49